Isomers of C16H22N2O3, calculated (gas phase, 298.15 K, ±0.9 kcal/mol)

| isomer | enthalpy above the lowest of these (kcal/mol) |
| --- | --- |
| c1cc(OC[C@@H]2CCC[C@@H]3OCO[C@H]4CCC[C@@]234)cnn1 | 45.6 |
| CCOCc1ccc(OCCCCCc2cocn2)cn1 | 38.6 |
| C=C[C@@H]1C[C@]2(C(=O)Oc3cc[nH]n3)CC[C@@H]2C[C@@H]1OCC | 48.8 |
| CO[C@@H]1CCC[C@@H](C(=O)Cc2ccccc2NC(C)=O)N1 | 0.0 |
| COC(=O)c1ccccc1CN[C@@]12COCC[C@H]1CCN2 | 17.5 |